Vibrations of C=Cc1ccncc1C#N, C8H6N2, calculated (gas phase, harmonic):

Vibrational wavenumbers, cm⁻¹: 47, 126, 137, 204, 244, 362, 418, 447, 462, 567, 586, 602, 659, 756, 794, 832, 855, 953, 956, 1004, 1019, 1046, 1086, 1166, 1209, 1261, 1264, 1328, 1346, 1439, 1460, 1521, 1590, 1634, 1683, 2279, 3160, 3177, 3183, 3186, 3211, 3253
Zero-point energy: 3.256 eV
Entropy at 298.15 K (vibrations below 60 cm^-1 counted as 60): 381.5 J/(mol K)
Rotational constants (GHz): 1.664, 1.489, 0.787